**Heats of reaction (computed, gas phase, 298.15 K, ±0.6 kcal/mol)**

reaction	reaction enthalpy (kcal/mol)
CCP(C)(C)=O + FC(F)F -> CP(C)(=O)CC(F)(F)F + C	-7.0
CP(C)(=O)C(Cl)C(F)(F)F + Cl -> CP(C)(=O)CC(F)(F)F + ClCl	21.4
CC(F)(F)F + CP(C)(C)=O -> CP(C)(=O)CC(F)(F)F + C	2.6
CP(=O)(CCl)CC(F)(F)F + Cl -> CP(C)(=O)CC(F)(F)F + ClCl	23.2
C=CC(CO)OC(C)=N -> C=CC(C=O)OC(C)=N + [H][H]	20.2
C=CCOC(C)=N + CC=O -> C=CC(C=O)OC(C)=N + C	-3.5
CC(=N)OC(C=O)C(Br)CBr -> C=CC(C=O)OC(C)=N + BrBr	29.3
C=CC(C=NO)OC(C)=N + O -> C=CC(C=O)OC(C)=N + NO	11.5